## Enthalpies of isomers, calculated (isolated molecules, 298.15 K, ±1.1 kJ/mol)

### C14H19NO

isomer	ΔH relative to the lowest isomer listed (kJ/mol)
C=C(C)C/N=C(\CCc1ccccc1)OC	0
C=C(C)C/N=C(/CCc1ccccc1)OC	22

### C10H8FNO

isomer	ΔH relative to the lowest isomer listed (kJ/mol)
N#CCO/C=C\c1ccc(F)cc1	2
N#CCO/C=C/c1ccc(F)cc1	0

### C13H11ClOS

isomer	ΔH relative to the lowest isomer listed (kJ/mol)
Clc1ccc(CO/C=C\c2cccs2)cc1	0
Clc1ccc(CO/C=C/c2cccs2)cc1	2